Enthalpies of homolysis, computed (gas phase, 298.15 K, machine-learned potential, ±2 kJ/mol)

**O=Cc1cccc(S)c1**

bond	radicals formed	enthalpy of homolysis (kJ/mol)
S-H	O=Cc1cccc([S])c1 + [H]	340
C-S	O=Cc1c[c]ccc1 + [SH]	367
C-H	O=[C]c1cccc(S)c1 + [H]	381
C-C	[CH]=O + Sc1c[c]ccc1	414
C-H	O=Cc1c[c]cc(S)c1 + [H]	473
C-H	O=Cc1cc[c]c(S)c1 + [H]	474
C-H	O=Cc1[c]ccc(S)c1 + [H]	477
C-H	O=Cc1[c]c(S)ccc1 + [H]	479

**Oc1cccc(Cl)c1**

bond	radicals formed	enthalpy of homolysis (kJ/mol)
O-H	[O]c1cccc(Cl)c1 + [H]	370
C-Cl	Oc1c[c]ccc1 + [Cl]	405
C-O	[OH] + Clc1c[c]ccc1	466
C-H	Oc1c[c]cc(Cl)c1 + [H]	473
C-H	Oc1[c]ccc(Cl)c1 + [H]	477
C-H	Oc1[c]c(Cl)ccc1 + [H]	482
C-H	Oc1cc[c]c(Cl)c1 + [H]	483

**CCc1ccc(S)cc1**

bond	radicals formed	enthalpy of homolysis (kJ/mol)
C-C	[CH3] + [CH2]c1ccc(S)cc1	321
S-H	CCc1ccc([S])cc1 + [H]	333
C-H	C[CH]c1ccc(S)cc1 + [H]	363
C-S	CCc1cc[c]cc1 + [SH]	367
C-H	[CH2]Cc1ccc(S)cc1 + [H]	426
C-C	[CH2]C + Sc1cc[c]cc1	430
C-H	CCc1[c]cc(S)cc1 + [H]	471
C-H	CCc1c[c]c(S)cc1 + [H]	471

**COc1ccc(N)cc1**

bond	radicals formed	enthalpy of homolysis (kJ/mol)
C-O	[CH3] + Nc1ccc([O])cc1	242
N-H	COc1ccc([NH])cc1 + [H]	367
C-H	[CH2]Oc1ccc(N)cc1 + [H]	405
C-O	C[O] + Nc1cc[c]cc1	422
C-N	COc1cc[c]cc1 + [NH2]	432
C-H	COc1[c]cc(N)cc1 + [H]	470
C-H	COc1c[c]c(N)cc1 + [H]	473

**COc1ccc(O)cc1**

bond	radicals formed	enthalpy of homolysis (kJ/mol)
C-O	[CH3] + [O]c1ccc(O)cc1	254
O-H	COc1ccc([O])cc1 + [H]	347
C-H	[CH2]Oc1ccc(O)cc1 + [H]	407
C-O	C[O] + Oc1cc[c]cc1	423
C-O	COc1cc[c]cc1 + [OH]	463
C-H	COc1[c]cc(O)cc1 + [H]	471
C-H	COc1c[c]c(O)cc1 + [H]	473

**COc1ccc(S)cc1**

bond	radicals formed	enthalpy of homolysis (kJ/mol)
C-O	[CH3] + [O]c1ccc(S)cc1	258
S-H	COc1ccc([S])cc1 + [H]	325
C-S	COc1cc[c]cc1 + [SH]	369
C-H	[CH2]Oc1ccc(S)cc1 + [H]	409
C-O	C[O] + Sc1cc[c]cc1	427
C-H	COc1[c]cc(S)cc1 + [H]	471
C-H	COc1c[c]c(S)cc1 + [H]	472

**CSc1ccc(S)cc1**

bond	radicals formed	enthalpy of homolysis (kJ/mol)
C-S	[CH3] + [S]c1ccc(S)cc1	272
S-H	CSc1ccc([S])cc1 + [H]	324
C-S	C[S] + Sc1cc[c]cc1	360
C-S	CSc1cc[c]cc1 + [SH]	366
C-H	[CH2]Sc1ccc(S)cc1 + [H]	390
C-H	CSc1[c]cc(S)cc1 + [H]	467
C-H	CSc1c[c]c(S)cc1 + [H]	469

**Cc1ccc(C#N)cc1**

bond	radicals formed	enthalpy of homolysis (kJ/mol)
C-H	[CH2]c1ccc(C#N)cc1 + [H]	373
C-C	[CH3] + N#Cc1cc[c]cc1	436
C-H	Cc1[c]cc(C#N)cc1 + [H]	473
C-H	Cc1c[c]c(C#N)cc1 + [H]	478
C-C	Cc1cc[c]cc1 + [C]#N	563